Enthalpies of homolysis, computed (isolated molecules, 298.15 K, from a machine-learned potential, ±0.5 kcal/mol)

NC1CCC(Cc2ccccc2)C1:

| bond | radicals formed | enthalpy of homolysis (kcal/mol) |
| --- | --- | --- |
| C-C | NC1C[CH]CC1 + benzyl radical, [CH2]c1ccccc1 | 74.6 |
| C-N | amino radical, [NH2] + [CH]1CCC(Cc2ccccc2)C1 | 83.6 |
| C-H | NC1CCC([CH]c2ccccc2)C1 + hydrogen atom, [H] | 88.1 |
| C-H | N[C]1CCC(Cc2ccccc2)C1 + hydrogen atom, [H] | 90.0 |
| C-H | NC1CC[C](Cc2ccccc2)C1 + hydrogen atom, [H] | 95.1 |
| C-H | NC1C[CH]C(Cc2ccccc2)C1 + hydrogen atom, [H] | 96.8 |
| C-H | NC1[CH]CC(Cc2ccccc2)C1 + hydrogen atom, [H] | 97.1 |
| C-H | NC1[CH]C(Cc2ccccc2)CC1 + hydrogen atom, [H] | 97.4 |
| N-H | [NH]C1CCC(Cc2ccccc2)C1 + hydrogen atom, [H] | 100.4 |
| C-C | [CH2]C1CCC(N)C1 + phenyl radical, [c]1ccccc1 | 103.1 |
| C-H | NC1CCC(Cc2[c]cccc2)C1 + hydrogen atom, [H] | 112.3 |
| C-H | NC1CCC(Cc2c[c]ccc2)C1 + hydrogen atom, [H] | 112.3 |
| C-H | NC1CCC(Cc2cc[c]cc2)C1 + hydrogen atom, [H] | 112.8 |

CCc1nc(N(C)C)co1:

| bond | radicals formed | enthalpy of homolysis (kcal/mol) |
| --- | --- | --- |
| C-N | CCc1nc([N]C)co1 + methyl radical, [CH3] | 68.1 |
| C-C | methyl radical, [CH3] + [CH2]c1nc(N(C)C)co1 | 76.3 |
| C-H | C[CH]c1nc(N(C)C)co1 + hydrogen atom, [H] | 85.5 |
| C-H | [CH2]N(C)c1coc(CC)n1 + hydrogen atom, [H] | 92.1 |
| C-H | [CH2]Cc1nc(N(C)C)co1 + hydrogen atom, [H] | 101.7 |
| C-N | CCc1n[c]co1 + C[N]C | 102.9 |
| C-C | ethyl radical, [CH2]C + CN(C)c1co[c]n1 | 111.7 |
| C-H | CCc1nc(N(C)C)[c]o1 + hydrogen atom, [H] | 112.4 |